Bonds broken and formed, calculated (gas phase, 298.15 K, bond dissociation enthalpies in kJ/mol, machine-learned potential, ±2 kJ/mol)

C=CCC(=O)OCBr + CCl (chloromethane) -> CCC(=O)OCBr + C=CCl (vinyl chloride); broken C-C in C=CCC(=O)OCBr 395, C-Cl in CCl (chloromethane) 350; formed C-C in CCC(=O)OCBr 354, C-Cl in C=CCl (vinyl chloride) 396; ΔH 745 - 750 = -5 kJ/mol

CC(F)CS(C)(=O)=O + ClCl (chlorine) -> CS(=O)(=O)CC(F)CCl + Cl (hydrogen chloride); broken C-H in CC(F)CS(C)(=O)=O 433, Cl-Cl in ClCl (chlorine) 242; formed C-Cl in CS(=O)(=O)CC(F)CCl 351, H-Cl in Cl (hydrogen chloride) 431; ΔH 675 - 782 = -107 kJ/mol

COC(=N)CSC + N (ammonia) -> CN (methylamine) + CSCC(=N)O; broken C-O in COC(=N)CSC 340, N-H in N (ammonia) 449; formed C-N in CN (methylamine) 352, O-H in CSCC(=N)O 433; ΔH 789 - 785 = 4 kJ/mol

CC(C)C#[N+][O-] + O (water) -> CC(C)(O)C#[N+][O-] + [H][H] (hydrogen); broken C-H in CC(C)C#[N+][O-] 355, O-H in O (water) 496; formed C-O in CC(C)(O)C#[N+][O-] 339, H-H in [H][H] (hydrogen) 435; ΔH 851 - 774 = 77 kJ/mol

C=C(C(F)F)C1CO1 + O (water) -> C=C(O)C(F)F + C1CO1 (ethylene oxide); broken C-C in C=C(C(F)F)C1CO1 453, O-H in O (water) 496; formed C-O in C=C(O)C(F)F 464, C-H in C1CO1 (ethylene oxide) 435; ΔH 949 - 899 = 50 kJ/mol